# Tautomers (computed, gas phase, 298.15 K, ±2 kJ/mol)

tautomer A: tautomer B; ΔH (A to B) (kJ/mol); ΔG (A to B) (kJ/mol); B at equilibrium (%)
COCNC(O)=CO: COCNC(=O)CO; -107; -109; >99
COCN=C(O)CO: COCNC(=O)CO; -48; -51; >99
COCNC(O)C=O: COCNC(=O)CO; -82; -82; >99
COC(O)=CCCC=C(O)N=[N+]=[N-]: COC(=O)CCCCC(=O)N=[N+]=[N-]; -195; -194; >99
COC(O)=CCCCC(=O)N=[N+]=[N-]: COC(=O)CCCCC(=O)N=[N+]=[N-]; -103; -105; >99
COC(=O)CCCC=C(O)N=[N+]=[N-]: COC(=O)CCCCC(=O)N=[N+]=[N-]; -63; -67; >99